Deprotonation enthalpies, computed (isolated molecules, 298.15 K, ±2 kJ/mol)

CC(=O)OCC=COS(C)(=O)=O

ion formed: atom; deprotonation enthalpy (kJ/mol)
[CH2-]S(=O)(=O)OC=CCOC(C)=O: C; 1484.2
[CH2-]C(=O)OCC=COS(C)(=O)=O: C; 1507.5

CCn1nc(NNC(C)(C)C)nc1N(CN)CO

CCn1nc(NNC(C)(C)C)nc1N(CN)C[O-]: O; 1480.5
CCn1nc([N-]NC(C)(C)C)nc1N(CN)CO: N; 1488.3
CCn1nc(N[N-]C(C)(C)C)nc1N(CN)CO: N; 1585.6

CC(=O)NC=CC=N

CC(=O)[N-]C=CC=N: N; 1445.0
[CH2-]C(=O)NC=CC=N: C; 1516.0

O=C(O)CN=CCc1ccccc1

O=C([O-])CN=CCc1ccccc1: O; 1411.7
O=C(O)[CH-]N=CCc1ccccc1: C; 1458.4

CC(C)C1CC([N+](=O)[O-])C(=O)O1

CC(C)C1C[C-]([N+](=O)[O-])C(=O)O1: C; 1394.4

NC1CCN(O)C1

NC1CCN([O-])C1: O; 1553.1
[NH-]C1CCN(O)C1: N; 1579.6

C#CCC(=O)CN(C)C

C#C[CH-]C(=O)CN(C)C: C; 1463.5
C#CCC(=O)[CH-]N(C)C: C; 1506.5
[C-]#CCC(=O)CN(C)C: C; 1557.7